## Computed acidities (gas phase, 298.15 K, from a machine-learned potential, ±0.5 kcal/mol)

### O=C(O)CCC(O)C(=O)O

ion formed: atom, deprotonation enthalpy (kcal/mol)
- O=C(O)CCC(O)C(=O)[O-]: O, 318.6
- O=C([O-])CCC(O)C(=O)O: O, 319.8
- O=C(O)[CH-]CC(O)C(=O)O: C, 341.8
- O=C(O)CC[C-](O)C(=O)O: C, 351.7

### O=C(O)c1csc(CO)n1

- O=C([O-])c1csc(CO)n1: O, 336.2
- O=C(O)c1csc(C[O-])n1: O, 348.9